Bond lengths and angles, calculated (gas phase, atoms numbered as in the SMILES, hydrogens last):

C#C[C@H]1C[C@](C)(C(F)F)[C@H]2S[C@@H]12:

bond: length (Å)
C1#C2: 1.205
C2-C3: 1.459
C3-C4: 1.543
C4-C5: 1.542
C5-C6: 1.523
C5-C7: 1.519
C7-F8: 1.360
C7-F9: 1.363
C5-C10: 1.524
C10-S11: 1.814
S11-C12: 1.811
C12-C3: 1.522
C12-C10: 1.482

angle: value (degrees)
C1-C2-C3: 179.2
C2-C3-C4: 113.4
C2-C3-C12: 114.4
C4-C3-C12: 104.1
C3-C4-C5: 106.4
C4-C5-C6: 112.2
C4-C5-C7: 109.8
C4-C5-C10: 103.8
C6-C5-C7: 108.2
C6-C5-C10: 113.9
C7-C5-C10: 108.8
C5-C7-F8: 110.8
C5-C7-F9: 111.3
F8-C7-F9: 106.4

C#C[C@H]1C[C@](C)(C(F)F)[C@@H]2S[C@H]12:

bond: length (Å)
C1#C2: 1.206
C2-C3: 1.464
C3-C4: 1.546
C4-C5: 1.542
C5-C6: 1.528
C5-C7: 1.512
C7-F8: 1.361
C7-F9: 1.361
C5-C10: 1.521
C10-S11: 1.822
S11-C12: 1.812
C12-C3: 1.525
C12-C10: 1.482

angle: value (degrees)
C1-C2-C3: 179.1
C2-C3-C4: 113.0
C2-C3-C12: 109.6
C4-C3-C12: 103.9
C3-C4-C5: 106.0
C4-C5-C6: 112.3
C4-C5-C7: 110.0
C4-C5-C10: 103.9
C6-C5-C7: 110.5
C6-C5-C10: 109.1
C7-C5-C10: 110.9
C5-C7-F8: 110.3
C5-C7-F9: 110.6
F8-C7-F9: 106.8

O=C(O)c1cc2c(OC(F)(F)F)nccc2cn1:

bond: length (Å)
O1=C2: 1.200
C2-O3: 1.335
C2-C4: 1.502
C4:C5: 1.371
C5:C6: 1.407
C6:C7: 1.426
C7-O8: 1.369
O8-C9: 1.368
C9-F10: 1.322
C9-F11: 1.322
C9-F12: 1.320
C7:N13: 1.291
N13:C14: 1.365
C14:C15: 1.365
C15:C16: 1.416
C16:C17: 1.417
C17:N18: 1.311
N18:C4: 1.358
C16:C6: 1.407

angle: value (degrees)
O1-C2-O3: 123.1
O1-C2-C4: 122.9
O3-C2-C4: 114.0
C2-C4-C5: 120.4
C2-C4-N18: 115.6
C5-C4-N18: 124.0
C4-C5-C6: 117.7
C5-C6-C7: 124.7
C5-C6-C16: 119.3
C7-C6-C16: 116.1
C6-C7-O8: 114.0
C6-C7-N13: 125.2
O8-C7-N13: 120.9
C7-O8-C9: 119.8

COc1ccc(N(C=O)C(=O)O)cc1:

bond: length (Å)
C1-O2: 1.416
O2-C3: 1.355
C3:C4: 1.395
C4:C5: 1.384
C5:C6: 1.391
C6-N7: 1.434
N7-C8: 1.369
C8=O9: 1.220
N7-C10: 1.435
C10=O11: 1.195
C10-O12: 1.320
C6:C13: 1.384
C13:C14: 1.391
C14:C3: 1.394

angle: value (degrees)
C1-O2-C3: 117.1
O2-C3-C4: 115.7
O2-C3-C14: 124.4
C4-C3-C14: 120.0
C3-C4-C5: 120.0
C4-C5-C6: 120.0
C5-C6-N7: 119.4
C5-C6-C13: 120.2
N7-C6-C13: 120.4
C6-N7-C8: 118.1
C6-N7-C10: 118.1
C8-N7-C10: 123.8
N7-C8-O9: 125.4
N7-C10-O11: 120.7

COC/C=N\C(=O)C[N+](=O)[O-]:

bond: length (Å)
C1-O2: 1.421
O2-C3: 1.401
C3-C4: 1.506
C4=N5: 1.267
N5-C6: 1.402
C6=O7: 1.203
C6-C8: 1.518
C8-N9: 1.484
N9=O10: 1.222
N9-O11: 1.218

angle: value (degrees)
C1-O2-C3: 113.9
O2-C3-C4: 109.3
C3-C4-N5: 125.2
C4-N5-C6: 121.4
N5-C6-O7: 123.3
N5-C6-C8: 112.3
O7-C6-C8: 123.7
C6-C8-N9: 108.9
C8-N9-O10: 116.9
C8-N9-O11: 117.3
O10-N9-O11: 125.8